Electron affinities of radicals (computed, gas phase, 298.15 K, machine-learned potential, ±2 kJ/mol):

radical: anion | electron affinity (kJ/mol)
- COC(=O)[C]1CC(=O)NC1=O: COC(=O)[C-]1CC(=O)NC1=O | 292.6
- COC(=O)C1[CH]C(=O)NC1=O: COC(=O)C1[CH-]C(=O)NC1=O | 238.0
- COC(=O)C1CC(=O)[N]C1=O: COC(=O)C1CC(=O)[N-]C1=O | 422.7
- CO[C]1C(=O)NC(=O)C1N: CO[C-]1C(=O)NC(=O)C1N | 181.2
- COC1C(=O)[N]C(=O)C1N: COC1C(=O)[N-]C(=O)C1N | 373.0
- COC1[C](N)C(=O)NC1=O: COC1C(=O)NC(=O)[C-]1N | 161.3
- COC1C(=O)NC(=O)C1[NH]: COC1C(=O)NC(=O)C1[NH-] | 169.9
- CO[C]1C(=O)NC(=O)C1N(C)C: CO[C-]1C(=O)NC(=O)C1N(C)C | 187.5
- COC1C(=O)[N]C(=O)C1N(C)C: COC1C(=O)[N-]C(=O)C1N(C)C | 340.2
- COC1[C](N(C)C)C(=O)NC1=O: COC1C(=O)NC(=O)[C-]1N(C)C | 162.6
- COC1[C](OC(F)(F)F)C(=O)NC1=O: COC1C(=O)NC(=O)[C-]1OC(F)(F)F | 267.7
- CO[C]1C(=O)NC(=O)C1c1ccc(C)cc1: CO[C-]1C(=O)NC(=O)C1c1ccc(C)cc1 | 178.9
- COC1C(=O)[N]C(=O)C1c1ccc(C)cc1: COC1C(=O)[N-]C(=O)C1c1ccc(C)cc1 | 375.7
- COC1[C](c2ccc(C)cc2)C(=O)NC1=O: COC1C(=O)NC(=O)[C-]1c1ccc(C)cc1 | 241.2
- COC[C]1C(=O)NC(=O)C1C1CCC1: COC[C-]1C(=O)NC(=O)C1C1CCC1 | 228.7
- COCC1C(=O)[N]C(=O)C1C1CCC1: COCC1C(=O)[N-]C(=O)C1C1CCC1 | 394.5
- COCC1[C](C2CCC2)C(=O)NC1=O: COCC1C(=O)NC(=O)[C-]1C1CCC1 | 189.4
- COC[C]1C(=O)NC(=O)C1CC#N: COC[C-]1C(=O)NC(=O)C1CC#N | 252.3
- COCC1C(=O)[N]C(=O)C1CC#N: COCC1C(=O)[N-]C(=O)C1CC#N | 428.2
- COCC1[C](CC#N)C(=O)NC1=O: COCC1C(=O)NC(=O)[C-]1CC#N | 249.4
- COCC1C(=O)NC(=O)C1[CH]C#N: COCC1C(=O)NC(=O)C1[CH-]C#N | 194.9
- COC[C]1C(=O)NC(=O)C1c1ccccc1: COC[C-]1C(=O)NC(=O)C1c1ccccc1 | 229.4
- COCC1C(=O)[N]C(=O)C1c1ccccc1: COCC1C(=O)[N-]C(=O)C1c1ccccc1 | 406.3
- COCC1[C](c2ccccc2)C(=O)NC1=O: COCC1C(=O)NC(=O)[C-]1c1ccccc1 | 225.9